## Calculated electron affinities of radicals (isolated molecules, 298.15 K, from a machine-learned potential, ±3 kJ/mol)

radical,anion,electron affinity (kJ/mol)
CC(C)C[N]C(=O)c1cccc(CO)c1,CC(C)C[N-]C(=O)c1cccc(CO)c1,296.1
CC(C)CNC(=O)c1cccc(C[O])c1,CC(C)CNC(=O)c1cccc(C[O-])c1,239.0
CC(C)C[N]C(=O)c1cccc(Cl)c1,CC(C)C[N-]C(=O)c1cccc(Cl)c1,303.6
CC(C)C[N]C(=O)c1cccc(F)c1,CC(C)C[N-]C(=O)c1cccc(F)c1,299.6
CC(C)C[N]C(=O)c1cccc(N(C)C)c1,CC(C)C[N-]C(=O)c1cccc(N(C)C)c1,277.2
CC(C)C[N]C(=O)c1cccc(S(C)(=O)=O)c1,CC(C)C[N-]C(=O)c1cccc(S(C)(=O)=O)c1,320.6
[CH2]S(=O)(=O)c1cccc(C(=O)NCC(C)C)c1,[CH2-]S(=O)(=O)c1cccc(C(=O)NCC(C)C)c1,249.8
CC(C)C[N]C(=O)c1cccc(S)c1,CC(C)C[N-]C(=O)c1cccc(S)c1,294.9
CC(C)CNC(=O)c1cccc([S])c1,CC(C)CNC(=O)c1cccc([S-])c1,254.5
CC(C)c1cccc(C(=O)[N]CC#N)c1,CC(C)c1cccc(C(=O)[N-]CC#N)c1,347.1
CC(C)c1cccc(C(=O)N[CH]C#N)c1,CC(C)c1cccc(C(=O)N[CH-]C#N)c1,163.9
CC(C)c1cccc(C(=O)[N]CC(=O)O)c1,CC(C)c1cccc(C(=O)[N-]CC(=O)O)c1,368.6
CC(C)c1cccc(C(=O)N[CH]C(=O)O)c1,CC(C)c1cccc(C(=O)N[CH-]C(=O)O)c1,181.3
CC(C)c1cccc(C(=O)NCC([O])=O)c1,CC(C)c1cccc(C(=O)NCC(=O)[O-])c1,397.7
CC(C)c1cccc(C(=O)[N]CC(F)(F)F)c1,CC(C)c1cccc(C(=O)[N-]CC(F)(F)F)c1,332.2
CC(C)c1cccc(C(=O)[N]CC(N)=O)c1,CC(C)c1cccc(C(=O)[N-]CC(N)=O)c1,331.9
CC(C)c1cccc(C(=O)N[CH]C(N)=O)c1,CC(C)c1cccc(C(=O)N[CH-]C(N)=O)c1,162.3
CC(C)c1cccc(C(=O)NCC([NH])=O)c1,CC(C)c1cccc(C(=O)NCC([NH-])=O)c1,334.7
CC(C)c1cccc(C(=O)[N]CC=O)c1,CC(C)c1cccc(C(=O)[N-]CC=O)c1,322.2
CC(C)c1cccc(C(=O)N[CH]C=O)c1,CC(C)c1cccc(C(=O)N[CH-]C=O)c1,192.1
CC(C)c1cccc(C(=O)[N]CCN)c1,CC(C)c1cccc(C(=O)[N-]CCN)c1,295.3